Computed forces (±0.009 eV/Å), one bond to hydrogen stretched or pressed. Atoms in the order of the SMILES, hydrogens last

molecule,bond,relaxed length (Å),length (Å),"force on H, away from its neighbour (eV/Å)",energy above the relaxed shape (eV)
CC(C)/C=C/c1ccc(C(F)(F)F)cc1,C2–H19,1.095,0.963,6.163,0.352
COc1ccc(C[C@H](C#N)C(C)=O)cc1,C7–H21,1.089,0.958,6.370,0.365
CC(=O)N[C@H]1COC(=O)[C@H]1CF,C1–H14,1.087,0.956,6.473,0.371
C=C[C@H](CO)C[C@H](C#N)C=C,C2–H14,1.089,1.307,-4.004,0.536
C[SiH2]OCC(C)=O,Si2–H11,1.479,1.360,2.783,0.151
NC(=O)[C@H]1COOO1,C4–H11,1.089,1.198,-2.686,0.164
C=C[C@@H](C[C@@H](C=C)C(F)F)OC(F)(F)F,C5–H22,1.092,1.006,3.642,0.145